One bond to hydrogen stretched or pressed: calculated positions (Å) and forces (eV/Å, ±0.009); atoms in the order of the SMILES, hydrogens last

molecule,bond,relaxed length (Å),length (Å),"force on H, away from its neighbour (eV/Å)",energy above the relaxed shape (eV)
C=C[C@@H]([SiH3])S/C=C\C#CC,C3–H14,1.094,1.007,3.595,0.143

C=C[C@@H]([SiH3])S/C=C\C#CC:

atom,x (Å),y (Å),z (Å),Fx (eV/Å),Fy (eV/Å),Fz (eV/Å)
C1,3.074,-1.991,0.302,0.010,0.060,-0.031
C2,1.835,-1.901,-0.184,-0.067,-0.107,0.017
C3,1.363,-0.804,-1.079,-2.416,-2.394,0.374
Si4,0.955,-1.487,-2.793,-0.031,-0.050,-0.003
S5,-0.133,0.005,-0.445,-0.055,0.012,0.012
C6,0.450,0.579,1.093,-0.005,0.008,0.005
C7,-0.290,1.337,1.922,0.023,-0.026,-0.023
C8,-1.616,1.746,1.622,-0.009,0.007,0.002
C9,-2.745,2.084,1.349,-0.009,0.011,-0.001
C10,-4.105,2.492,1.015,0.022,-0.004,-0.045
H11,3.822,-1.241,0.075,-0.008,-0.017,0.006
H12,3.371,-2.818,0.930,-0.001,-0.011,0.010
H13,1.099,-2.658,0.065,0.012,-0.008,0.005
H14,2.085,-0.111,-1.189,2.547,2.508,-0.383
H15,0.364,-0.429,-3.633,0.003,0.001,-0.005
H16,2.207,-1.977,-3.400,-0.005,0.008,0.006
H17,0.002,-2.603,-2.648,0.001,-0.001,-0.006
H18,1.452,0.275,1.365,0.002,0.000,0.007
H19,0.140,1.645,2.865,0.004,0.004,0.010
H20,-4.097,3.331,0.321,0.004,-0.012,0.015
H21,-4.646,1.672,0.547,-0.005,-0.003,0.000
H22,-4.647,2.793,1.908,-0.016,0.010,0.028